Conformers, calculated (isolated molecules, atoms numbered as in the SMILES, hydrogens last, machine-learned potential, ±0.4 kJ/mol):

**C#CNC(=S)NOc1ccccc1**

conformer,shape,relative energy (kJ/mol)
1,C2-N3-C4-S5 0°; N3-C4-N6-O7 -24°; C4-N6-O7-C8 118°; N6-O7-C8-C9 170°,0.0
2,C2-N3-C4-S5 162°; N3-C4-N6-O7 -40°; C4-N6-O7-C8 132°; N6-O7-C8-C9 -2°,7.0
3,C2-N3-C4-S5 -178°; N3-C4-N6-O7 -162°; C4-N6-O7-C8 -103°; N6-O7-C8-C9 9°,7.7

**CCO[C@]1(S(C)(=O)=O)CO[C@H](C#C[C@]2(NC)CC[C@@H](CO)CN2)C1**

conformer,shape,relative energy (kJ/mol)
1,C1-C2-O3-C4 -160°; C2-O3-C4-S5 -72°; O3-C4-S5-C6 -55°; C13-C14-N15-C16 60°; C18-C19-C20-O21 65°; C13 on C14 equatorial; N15 on C14 axial; C20 on C19 equatorial,0.0
2,C1-C2-O3-C4 161°; C2-O3-C4-S5 65°; O3-C4-S5-C6 47°; C13-C14-N15-C16 59°; C18-C19-C20-O21 -62°; C13 on C14 equatorial; N15 on C14 axial; C20 on C19 equatorial,0.6
3,C1-C2-O3-C4 176°; C2-O3-C4-S5 178°; O3-C4-S5-C6 -56°; C13-C14-N15-C16 59°; C18-C19-C20-O21 61°; C13 on C14 equatorial; N15 on C14 axial; C20 on C19 equatorial,5.2
4,C1-C2-O3-C4 -141°; C2-O3-C4-S5 82°; O3-C4-S5-C6 -177°; C13-C14-N15-C16 -58°; C18-C19-C20-O21 -176°; C13 on C14 equatorial; N15 on C14 axial; C20 on C19 equatorial,10.1
5,C1-C2-O3-C4 -61°; C2-O3-C4-S5 -58°; O3-C4-S5-C6 -52°; C13-C14-N15-C16 59°; C18-C19-C20-O21 -63°; C13 on C14 equatorial; N15 on C14 axial; C20 on C19 equatorial,10.5